Computed isomers (gas phase, 298.15 K)

C14H15NO3 (±0.8 kcal/mol):

| isomer | relative enthalpy (kcal/mol) |
| --- | --- |
| COc1ccc(C(O)(O)Cc2ccncc2)cc1 | 0.0 |
| C=C[C@H](CCO)OC(=O)Cc1ccc(C#N)cc1 | 5.9 |
| C=C[C@H](CC#N)OC(=O)Cc1ccc(OC)cc1 | 15.3 |
| CC(=O)[C@H]1C=CCC[C@@H]1c1ccc([N+](=O)[O-])cc1 | 58.8 |
| CC(=O)CC1=CCC[C@H]1c1ccc([N+](=O)[O-])cc1 | 59.2 |
| CC(=O)C/C(=C\c1ccc([N+](=O)[O-])cc1)C1CC1 | 82.2 |
| CC(=O)C/C=C/[C@H]1C[C@H]1c1ccc([N+](=O)[O-])cc1 | 82.7 |
| CC(=O)C/C=C(/c1ccc([N+](=O)[O-])cc1)C1CC1 | 83.5 |
| COC[C@@H]1C=C[C@H](c2ccc([N+](=O)[O-])cc2)C=C1 | 84.6 |
| O=[N+]([O-])c1ccc([C@H]2C=CCC[C@@H]2[C@@H]2CO2)cc1 | 86.7 |
| C=C(C)C(=C)CO/C=C\c1ccc([N+](=O)[O-])cc1 | 95.1 |
| C=CC/C=C\OCC(=C)c1ccc([N+](=O)[O-])cc1 | 102.0 |

C15H26N4O3S (±0.3 kcal/mol):

| isomer | relative enthalpy (kcal/mol) |
| --- | --- |
| CC(=O)N[C@]1(NC(=O)[C@H]2CCNC2)C[C@@H]2CSCC[C@@]2(NO)C1 | 0.0 |
| CC(=O)N[C@]1(NC(=O)[C@H]2CCNC2)C[C@H]2CSCC[C@]2(NO)C1 | 0.0 |
| CC(=O)N[C@]1(NC(=O)[C@H]2CCNC2)C[C@H]2CSCC[C@@]2(NO)C1 | 1.5 |
| CC(=O)N[C@]1(NC(=O)[C@@H]2CCNC2)C[C@H]2CSCC[C@@]2(NO)C1 | 1.8 |

C13H14N2 (±0.2 kcal/mol):

| isomer | relative enthalpy (kcal/mol) |
| --- | --- |
| C/N=C(\Cc1ccc(C#N)cc1)C1CC1 | 0.0 |
| C/N=C(/Cc1ccc(C#N)cc1)C1CC1 | 0.2 |

C8H9F2N3OS2 (±0.7 kcal/mol):

| isomer | relative enthalpy (kcal/mol) |
| --- | --- |
| O=C(C[C@H]1CC[C@H](C(F)F)S1)c1nnsn1 | 0.0 |
| Cc1c(S)nnc(/C=N\O)c1SCC(F)F | 40.6 |

C9H10N8O3 (±0.9 kcal/mol):

| isomer | relative enthalpy (kcal/mol) |
| --- | --- |
| C=Cn1cnc(C(=O)NCO)c1NC(=O)c1nn[nH]n1 | 0.0 |
| O=CCNc1ncccc1NNC(=O)Oc1nn[nH]n1 | 27.7 |
| CO/N=C/c1cc(C)nnc1NC(=O)Nc1nnon1 | 78.4 |
| CO/N=C(/OCCCc1ncon1)c1nnnn1C#N | 109.0 |

C8H12F3NOS2 (±0.2 kcal/mol):

| isomer | relative enthalpy (kcal/mol) |
| --- | --- |
| FC(F)(F)O[C@H]1SC[C@H]2CNCC[C@@H]2S1 | 0.0 |
| FC(F)(F)O[C@H]1SC[C@@H]2CNCC[C@H]2S1 | 2.8 |
| FC(F)(F)O[C@H]1SC[C@@H]2CNCC[C@@H]2S1 | 5.1 |
| FC(F)(F)O[C@H]1SC[C@H]2CNCC[C@H]2S1 | 7.6 |